Torsional profiles (calculated, isolated molecules, the rest relaxed at each angle, atoms numbered as in the SMILES, hydrogens last, ±0.4 kJ/mol):

CN(C)C(=O)CC#N:

| C1-N2-C4-O5 angle (degrees) | energy (kJ/mol) |
| --- | --- |
| 0 | 0.3 |
| 60 | 35.8 |
| 120 | 21.8 |
| 180 | 0.0 |
| 240 | 21.8 |
| 300 | 35.8 |

COCC1=CC1:

| O2-C3-C4-C5 angle (degrees) | energy (kJ/mol) |
| --- | --- |
| 0 | 0.0 |
| 60 | 10.4 |
| 120 | 3.9 |
| 180 | 6.3 |
| 240 | 3.9 |
| 300 | 10.4 |

COc1ccc(CCl)cc1:

| C1-O2-C3-C4 angle (degrees) | energy (kJ/mol) |
| --- | --- |
| 0 | 0.0 |
| 60 | 11.9 |
| 120 | 12.2 |
| 180 | 0.1 |
| 240 | 12.2 |
| 300 | 11.9 |